## Enthalpies of homolysis of O=C(CS)Nc1cccc(Br)c1 (calculated, gas phase, 298.15 K, ±2 kJ/mol)

bond: radicals formed; enthalpy of homolysis (kJ/mol)
- C-H: O=C(CS)Nc1cc[c]c(Br)c1 + hydrogen atom, [H]; 480.2
- C-H: O=C(CS)Nc1[c]c(Br)ccc1 + hydrogen atom, [H]; 479.4
- C-H: O=C(CS)Nc1[c]ccc(Br)c1 + hydrogen atom, [H]; 476.8
- C-H: O=C(CS)Nc1c[c]cc(Br)c1 + hydrogen atom, [H]; 471.7
- C-N: [NH]C(=O)CS + Brc1c[c]ccc1; 468.2
- N-H: O=C(CS)[N]c1cccc(Br)c1 + hydrogen atom, [H]; 417.6
- C-H: O=C([CH]S)Nc1cccc(Br)c1 + hydrogen atom, [H]; 379.0
- S-H: O=C(C[S])Nc1cccc(Br)c1 + hydrogen atom, [H]; 364.1
- C-N: O=[C]CS + [NH]c1cccc(Br)c1; 357.6
- C-C: O=[C]Nc1cccc(Br)c1 + [CH2]S; 343.4
- C-Br: O=C(CS)Nc1c[c]ccc1 + bromine atom, [Br]; 342.7
- C-S: [CH2]C(=O)Nc1cccc(Br)c1 + sulfanyl radical, [SH]; 298.7